Calculated vibrations (isolated molecules, harmonic):

NCCC(=O)/C=C(/O)C1CC1, C8H13NO2:

Vibrational wavenumbers, cm⁻¹: 36, 45, 65, 112, 168, 177, 231, 276, 282, 290, 321, 387, 438, 459, 564, 594, 670, 690, 758, 810, 812, 845, 875, 892, 912, 917, 948, 979, 1052, 1061, 1074, 1088, 1118, 1124, 1157, 1202, 1216, 1217, 1228, 1235, 1312, 1354, 1358, 1393, 1432, 1449, 1470, 1495, 1507, 1508, 1644, 1664, 1734, 3006, 3029, 3077, 3083, 3144, 3158, 3161, 3248, 3249, 3263, 3508, 3593, 3823
Zero-point energy: 538.2 kJ/mol
Entropy at 298.15 K (vibrations below 60 cm^-1 counted as 60): 449.4 J/(mol K)
Rotational constants (GHz): 2.577, 0.499, 0.448

NCCC(=O)/C=C(\O)C1CC1, C8H13NO2:

Vibrational wavenumbers, cm⁻¹: 32, 56, 86, 98, 143, 151, 204, 244, 279, 309, 328, 389, 428, 580, 609, 719, 722, 774, 797, 805, 838, 853, 870, 918, 949, 964, 973, 1003, 1057, 1064, 1091, 1094, 1109, 1128, 1138, 1174, 1212, 1214, 1230, 1282, 1334, 1361, 1405, 1411, 1436, 1466, 1467, 1476, 1512, 1522, 1652, 1663, 1687, 3015, 3030, 3070, 3104, 3120, 3156, 3160, 3200, 3218, 3248, 3261, 3501, 3587
Zero-point energy: 538.2 kJ/mol
Entropy at 298.15 K (vibrations below 60 cm^-1 counted as 60): 448.3 J/(mol K)
Rotational constants (GHz): 4.212, 0.402, 0.380

NCCC(=O)/C=C(\O)C=O, C6H9NO3:

Vibrational wavenumbers, cm⁻¹: 38, 82, 124, 131, 155, 183, 219, 296, 328, 335, 432, 494, 524, 608, 618, 709, 821, 869, 889, 902, 904, 950, 977, 1015, 1065, 1115, 1124, 1175, 1221, 1232, 1353, 1368, 1387, 1420, 1436, 1446, 1467, 1508, 1643, 1666, 1696, 1774, 2987, 3011, 3034, 3082, 3092, 3226, 3296, 3514, 3599
Zero-point energy: 398.0 kJ/mol
Entropy at 298.15 K (vibrations below 60 cm^-1 counted as 60): 421.6 J/(mol K)
Rotational constants (GHz): 3.331, 0.606, 0.539

NCCC(=O)/C=C(/O)OC(F)(F)F, C6H8F3NO3:

Vibrational wavenumbers, cm⁻¹: 28, 36, 64, 71, 135, 167, 173, 191, 236, 291, 318, 365, 396, 415, 448, 455, 556, 566, 585, 612, 658, 691, 754, 793, 829, 874, 880, 908, 953, 1037, 1065, 1126, 1167, 1196, 1227, 1235, 1246, 1258, 1270, 1306, 1356, 1406, 1431, 1442, 1451, 1507, 1656, 1717, 1726, 3012, 3049, 3086, 3097, 3189, 3511, 3595, 3830
Zero-point energy: 398.6 kJ/mol
Entropy at 298.15 K (vibrations below 60 cm^-1 counted as 60): 478.7 J/(mol K)
Rotational constants (GHz): 1.328, 0.453, 0.371